Computed positions (Å), relaxed molecules. Atoms in the order of the SMILES, hydrogens last

# CN(C)[C@H](N)C(=O)NCC=O

| atom | x (Å) | y (Å) | z (Å) |
| --- | --- | --- | --- |
| C1 | 0.851 | -0.719 | 2.508 |
| N2 | 0.190 | -0.374 | 1.259 |
| C3 | -1.231 | -0.144 | 1.495 |
| C4 | 0.832 | 0.775 | 0.632 |
| N5 | 0.643 | 2.034 | 1.324 |
| C6 | 0.332 | 0.911 | -0.812 |
| O7 | 0.164 | 1.997 | -1.344 |
| N8 | 0.139 | -0.260 | -1.446 |
| C9 | -0.379 | -0.294 | -2.781 |
| C10 | -0.843 | -1.676 | -3.133 |
| O11 | -0.785 | -2.613 | -2.377 |
| H12 | 0.769 | 0.079 | 3.257 |
| H13 | 0.396 | -1.620 | 2.916 |
| H14 | 1.905 | -0.922 | 2.321 |
| H15 | -1.675 | -1.061 | 1.876 |
| H16 | -1.404 | 0.666 | 2.211 |
| H17 | -1.727 | 0.112 | 0.560 |
| H18 | 1.892 | 0.513 | 0.557 |
| H19 | 0.402 | 2.745 | 0.643 |
| H20 | 1.482 | 2.328 | 1.798 |
| H21 | 0.144 | -1.107 | -0.896 |
| H22 | -1.218 | 0.401 | -2.896 |
| H23 | 0.366 | 0.017 | -3.519 |
| H24 | -1.249 | -1.789 | -4.152 |

# CC(C)/C=N\OC(=O)CCC#N

| atom | x (Å) | y (Å) | z (Å) |
| --- | --- | --- | --- |
| C1 | -0.283 | 2.875 | 1.983 |
| C2 | -0.952 | 1.985 | 0.937 |
| C3 | -2.468 | 2.181 | 0.944 |
| C4 | -0.646 | 0.554 | 1.243 |
| N5 | -0.089 | -0.337 | 0.519 |
| O6 | 0.260 | 0.201 | -0.749 |
| C7 | 0.861 | -0.704 | -1.570 |
| O8 | 1.190 | -0.332 | -2.661 |
| C9 | 1.070 | -2.103 | -1.052 |
| C10 | 1.751 | -2.949 | -2.124 |
| C11 | 1.960 | -4.316 | -1.650 |
| N12 | 2.114 | -5.391 | -1.253 |
| H13 | -0.641 | 2.630 | 2.985 |
| H14 | 0.799 | 2.760 | 1.969 |
| H15 | -0.519 | 3.920 | 1.788 |
| H16 | -0.562 | 2.226 | -0.048 |
| H17 | -2.709 | 3.223 | 0.743 |
| H18 | -2.888 | 1.920 | 1.917 |
| H19 | -2.951 | 1.565 | 0.187 |
| H20 | -0.928 | 0.172 | 2.220 |
| H21 | 0.109 | -2.525 | -0.763 |
| H22 | 1.661 | -2.065 | -0.140 |
| H23 | 2.712 | -2.517 | -2.397 |
| H24 | 1.149 | -2.976 | -3.029 |

# N#CN[C@H](C(=O)O)c1ccc(N)cc1

| atom | x (Å) | y (Å) | z (Å) |
| --- | --- | --- | --- |
| N1 | 2.212 | 1.645 | 2.988 |
| C2 | 1.109 | 1.614 | 2.627 |
| N3 | -0.150 | 1.528 | 2.187 |
| C4 | -0.378 | 1.598 | 0.751 |
| C5 | -1.855 | 1.901 | 0.569 |
| O6 | -2.639 | 2.038 | 1.472 |
| O7 | -2.175 | 2.021 | -0.723 |
| C8 | 0.024 | 0.325 | 0.046 |
| C9 | 0.721 | 0.371 | -1.155 |
| C10 | 1.068 | -0.796 | -1.820 |
| C11 | 0.724 | -2.040 | -1.289 |
| N12 | 1.029 | -3.215 | -1.974 |
| C13 | 0.021 | -2.085 | -0.081 |
| C14 | -0.322 | -0.917 | 0.577 |
| H15 | -0.864 | 1.968 | 2.751 |
| H16 | 0.166 | 2.434 | 0.297 |
| H17 | -3.119 | 2.217 | -0.761 |
| H18 | 1.004 | 1.326 | -1.577 |
| H19 | 1.618 | -0.745 | -2.751 |
| H20 | 1.812 | -3.142 | -2.601 |
| H21 | 1.094 | -4.033 | -1.392 |
| H22 | -0.250 | -3.044 | 0.342 |
| H23 | -0.849 | -0.966 | 1.521 |